# Geometry of CS(=O)(=O)[C@@H]1CC[C@@H](Cn2cccn2)NC1, C10H17N3O2S (computed, isolated molecules, Å, at the energy minimum)

33
CS(=O)(=O)[C@@H]1CC[C@@H](Cn2cccn2)NC1 C10H17N3O2S
C 0.54 1.00 -0.55
H 0.72 -0.39 5.49
O 0.44 1.01 -4.49
H -0.22 -2.17 -1.17
C 0.09 -0.57 4.64
H -1.96 -1.89 -1.12
H -0.89 -0.80 -3.12
H -1.84 0.51 5.06
H 2.91 1.47 -3.26
C 0.37 -1.33 3.53
C -0.99 -1.40 -1.04
H 2.30 3.02 -3.89
C -1.23 -0.11 4.43
C 0.46 0.41 -1.95
N -1.71 -0.55 3.27
H 2.36 2.76 -2.13
H 0.58 0.27 1.34
O -0.34 2.73 -2.87
C -0.83 -0.78 0.34
N 0.45 -0.10 0.41
H -0.27 1.73 -0.43
H -0.09 -2.57 1.26
H 1.30 -0.26 -2.13
H -1.66 -0.08 0.51
C -0.89 -1.85 1.41
H -1.85 -2.37 1.38
H 1.49 1.51 -0.39
N -0.73 -1.29 2.74
S 0.56 1.67 -3.22
C -0.85 -0.35 -2.14
C 2.21 2.28 -3.09
H -1.68 0.36 -2.07
H 1.24 -1.89 3.24

Rotational constants (GHz): 1.296, 0.204, 0.193